Conformers, calculated (isolated molecules, atoms numbered as in the SMILES, hydrogens last, ±0.004 eV)

**C=C/N=C\C=C\CC(=O)O**

| conformer | shape | relative energy (eV) |
| --- | --- | --- |
| 1 | C1-C2-N3-C4 -179°; N3-C4-C5-C6 -179°; C5-C6-C7-C8 131°; C6-C7-C8-O9 17°; C7-C8-O10-H19 -178° | 0.000 |
| 2 | C1-C2-N3-C4 -180°; N3-C4-C5-C6 180°; C5-C6-C7-C8 -119°; C6-C7-C8-O9 125°; C7-C8-O10-H19 180° | 0.017 |

**C=C/N=C/C=C/Cl**

| conformer | shape | relative energy (eV) |
| --- | --- | --- |
| 1 | C1-C2-N3-C4 -180°; N3-C4-C5-C6 -180° | 0.000 |
| 2 | C1-C2-N3-C4 -180°; N3-C4-C5-C6 -1° | 0.083 |

**C=C/N=C/C=C\Cl**

| conformer | shape | relative energy (eV) |
| --- | --- | --- |
| 1 | C1-C2-N3-C4 180°; N3-C4-C5-C6 179° | 0.000 |
| 2 | C1-C2-N3-C4 180°; N3-C4-C5-C6 0° | 0.204 |

**C=C/N=C\C=C/Cl**

| conformer | shape | relative energy (eV) |
| --- | --- | --- |
| 1 | C1-C2-N3-C4 -176°; N3-C4-C5-C6 -175° | 0.000 |
| 2 | C1-C2-N3-C4 -172°; N3-C4-C5-C6 58° | 0.124 |